## Reaction energies (computed, gas phase, 298.15 K, ±0.04 eV)

reaction,type,heat of reaction (eV),ΔG (eV)
CS(=O)(=O)C=NOC(=O)Cc1ccc(Cl)cc1 + ClCl (chlorine) ⇌ CS(=O)(=O)C=NOC(=O)Cc1ccc(Cl)cc1Cl + Cl (hydrogen chloride),chlorination of the aromatic ring,-1.266,-1.226
CS(=O)(=O)C=NOC(=O)Cc1ccc(Cl)cc1 + O[N+](=O)[O-] (nitric acid) ⇌ CS(=O)(=O)C=NOC(=O)Cc1ccc(Cl)cc1[N+](=O)[O-] + O (water),nitration of the aromatic ring with nitric acid,-1.191,-1.093
CS(=O)(=O)CC(=O)ON=C[SiH3] + ClCl (chlorine) ⇌ O=C(CS(=O)(=O)CCl)ON=C[SiH3] + Cl (hydrogen chloride),chlorination of a saturated carbon,-0.987,-0.977
CS(=O)(=O)CC(=O)ON=C[SiH3] + ClCl (chlorine) ⇌ CS(=O)(=O)C(Cl)C(=O)ON=C[SiH3] + Cl (hydrogen chloride),chlorination of a saturated carbon,-0.946,-0.948
CS(=O)(=O)CC(=O)ON=Cc1ccc(C#N)cc1 + O[N+](=O)[O-] (nitric acid) ⇌ CS(=O)(=O)CC(=O)ON=Cc1ccc(C#N)c([N+](=O)[O-])c1 + O (water),nitration of the aromatic ring with nitric acid,-0.970,-0.893
CS(=O)(=O)CC(=O)ON=Cc1ccc(C#N)cc1 + [H][H] (hydrogen) ⇌ CS(=O)(=O)CC(=O)ONCc1ccc(C#N)cc1,hydrogenation of the C=N bond,-0.821,-0.419
CS(=O)C=NOC(=O)CS(C)=O + ClCl (chlorine) ⇌ CS(=O)CC(=O)ON=CS(=O)CCl + Cl (hydrogen chloride),chlorination of a saturated carbon,-0.861,-0.863
CS(=O)C=NOC(=O)CS(C)=O + [H][H] (hydrogen) ⇌ CS(=O)CNOC(=O)CS(C)=O,hydrogenation of the C=N bond,-0.962,-0.584